Effects of one substituent, computed (gas phase, 298.15 K, ±2 kJ/mol)

Bond dissociation enthalpy

substituent: molecule | product | bond dissociation enthalpy (kJ/mol)
2-thienyl: C=CC(OC(=O)Cc1cccs1)S(C)(=O)=O | C=CC(OC(=O)[CH]c1cccs1)S(C)(=O)=O + [H] | 349.6
formyl: C=CC(OC(=O)CC=O)S(C)(=O)=O | C=CC(OC(=O)[CH]C=O)S(C)(=O)=O + [H] | 389.6
chloromethyl: C=CC(OC(=O)CCCl)S(C)(=O)=O | C=CC(OC(=O)[CH]CCl)S(C)(=O)=O + [H] | 400.6
carboxy: C=CC(OC(=O)CC(=O)O)S(C)(=O)=O | C=CC(OC(=O)[CH]C(=O)O)S(C)(=O)=O + [H] | 402.3
silyl: C=CC(OC(=O)C[SiH3])S(C)(=O)=O | C=CC(OC(=O)[CH][SiH3])S(C)(=O)=O + [H] | 404.2
H: C=CC(OC(C)=O)S(C)(=O)=O | [CH2]C(=O)OC(C=C)S(C)(=O)=O + [H] | 413.8

substituent: molecule | product | bond dissociation enthalpy (kJ/mol)
4-cyanophenyl: C=COC(C=C)c1ccc(C#N)cc1 | [CH]=COC(C=C)c1ccc(C#N)cc1 + [H] | 470.6
4-fluorophenyl: C=COC(C=C)c1ccc(F)cc1 | [CH]=COC(C=C)c1ccc(F)cc1 + [H] | 470.8
trifluoromethyl: C=COC(C=C)C(F)(F)F | [CH]=COC(C=C)C(F)(F)F + [H] | 471.3
carboxymethyl: C=COC(C=C)CC(=O)O | [CH]=COC(C=C)CC(=O)O + [H] | 471.6
formyl: C=COC(C=C)C=O | [CH]=COC(C=C)C=O + [H] | 472.3
4-aminophenyl: C=COC(C=C)c1ccc(N)cc1 | [CH]=COC(C=C)c1ccc(N)cc1 + [H] | 472.7
difluoromethyl: C=COC(C=C)C(F)F | [CH]=COC(C=C)C(F)F + [H] | 475.7
acetoxy: C=COC(C=C)OC(C)=O | [CH]=COC(C=C)OC(C)=O + [H] | 476.6
chloro: C=COC(Cl)C=C | [CH]=COC(Cl)C=C + [H] | 476.7
methoxy: C=COC(C=C)OC | [CH]=COC(C=C)OC + [H] | 477.5
carbamoyl: C=COC(C=C)C(N)=O | [CH]=COC(C=C)C(N)=O + [H] | 477.6
dimethylamino: C=COC(C=C)N(C)C | [CH]=COC(C=C)N(C)C + [H] | 480.2

Proton affinity

substituent: molecule | product | proton affinity (kJ/mol)
cyano: CC(C)c1cccc(OCC#N)c1 | CC(C)c1cccc([OH+]CC#N)c1 | 746.8
trifluoromethyl: CC(C)c1cccc(OCC(F)(F)F)c1 | CC(C)c1cccc([OH+]CC(F)(F)F)c1 | 757.9
methylsulfonyl: CC(C)c1cccc(OCS(C)(=O)=O)c1 | CC(C)c1cccc([OH+]CS(C)(=O)=O)c1 | 792.2
hydroxy: CC(C)c1cccc(OCO)c1 | CC(C)c1cccc([OH+]CO)c1 | 793.8
mercapto: CC(C)c1cccc(OCS)c1 | CC(C)c1cccc([OH+]CS)c1 | 802.2
methoxy: COCOc1cccc(C(C)C)c1 | COC[OH+]c1cccc(C(C)C)c1 | 807.5
formyl: CC(C)c1cccc(OCC=O)c1 | CC(C)c1cccc([OH+]CC=O)c1 | 810.5
methyl: CCOc1cccc(C(C)C)c1 | CC[OH+]c1cccc(C(C)C)c1 | 811.8
carboxy: CC(C)c1cccc(OCC(=O)O)c1 | CC(C)c1cccc([OH+]CC(=O)O)c1 | 816.9
tert-butyl: CC(C)c1cccc(OCC(C)(C)C)c1 | CC(C)c1cccc([OH+]CC(C)(C)C)c1 | 823.5
acetyl: CC(=O)COc1cccc(C(C)C)c1 | CC(=O)C[OH+]c1cccc(C(C)C)c1 | 832.3
benzyl: CC(C)c1cccc(OCCc2ccccc2)c1 | CC(C)c1cccc([OH+]CCc2ccccc2)c1 | 845.6